## Reaction enthalpies from bond strengths, calculated (gas phase, 298.15 K, bond dissociation enthalpies in kcal/mol, ±0.5 kcal/mol)

CC(C)N1CCCCC1=O + CCl (chloromethane) → CC (ethane) + CC(Cl)N1CCCCC1=O; broken C-C in CC(C)N1CCCCC1=O 83.3, C-Cl in CCl (chloromethane) 83.6; formed C-C in CC (ethane) 90.0, C-Cl in CC(Cl)N1CCCCC1=O 80.8; ΔH 166.9 - 170.8 = -3.9 kcal/mol

CC1CCN(C#N)C(=O)C1 + F (hydrogen fluoride) → CF (fluoromethane) + N#CN1CCCCC1=O; broken C-C in CC1CCN(C#N)C(=O)C1 89.3, F-H in F (hydrogen fluoride) 136.3; formed C-F in CF (fluoromethane) 110.3, C-H in N#CN1CCCCC1=O 98.9; ΔH 225.6 - 209.2 = 16.4 kcal/mol

CC1CCN(C(=O)O)C(=O)C1 + [H][H] (hydrogen) → O=C(O)N1CCCCC1=O + C (methane); broken C-C in CC1CCN(C(=O)O)C(=O)C1 88.5, H-H in [H][H] (hydrogen) 104.1; formed C-H in O=C(O)N1CCCCC1=O 98.1, C-H in C (methane) 104.7; ΔH 192.6 - 202.8 = -10.2 kcal/mol

CC1CCN(C)C(=O)C1 + BrBr (bromine) → CBr (bromomethane) + CC1CCN(Br)C(=O)C1; broken C-N in CC1CCN(C)C(=O)C1 91.9, Br-Br in BrBr (bromine) 46.0; formed C-Br in CBr (bromomethane) 70.2, N-Br in CC1CCN(Br)C(=O)C1 53.7; ΔH 137.9 - 123.9 = 14.0 kcal/mol